Calculated conformers of COc1ccc(C(F)(F)F)cn1 (isolated molecules, atoms numbered as in the SMILES, hydrogens last, ±0.4 kJ/mol)

conformer,shape,energy above the lowest (kJ/mol)
1,C1-O2-C3-C4 179°; C5-C6-C7-F8 -79°,0.00
2,C1-O2-C3-C4 1°; C5-C6-C7-F8 -145°,18.18